# Geometry, computed (gas phase, Å, at the energy minimum)

43
C16H26O
C -4.528 0.611 -2.631
H -4.227 0.782 -4.865
H -4.159 2.306 -3.961
H 5.246 1.744 1.559
H -2.164 -0.008 -3.700
H 0.555 -3.035 1.622
C -2.538 0.963 -3.373
C 0.835 -1.160 0.522
C 4.741 -0.314 1.920
H 2.559 0.304 3.048
H 4.719 -1.024 2.753
H -0.548 -0.010 -1.575
H -1.052 0.808 -0.109
C 2.377 -0.338 2.181
H 2.062 -2.952 0.729
H 2.971 -2.338 2.849
H -5.391 1.081 -2.167
H 1.408 -1.783 3.431
H -4.710 -0.456 -2.751
H -3.240 -0.383 -0.176
H -1.772 1.719 -3.521
C -3.954 1.239 -3.918
H -2.732 -1.231 -1.631
H 1.295 0.978 0.835
C 2.076 -1.785 2.568
C 1.368 -2.369 1.332
C -3.147 0.832 -1.943
C -2.617 -0.298 -1.071
H -0.779 -2.219 -0.416
C -3.116 2.112 -1.239
C -0.633 -1.291 0.146
H -3.081 4.100 -0.147
C 1.138 0.062 1.402
C 5.191 1.053 2.398
H 1.421 -1.069 -0.395
H -1.226 -1.389 1.063
H 0.316 0.227 2.104
H 4.502 1.463 3.135
H 5.439 -0.702 1.179
H 6.176 0.986 2.860
C -1.159 -0.121 -0.673
O 3.477 -0.266 1.282
C -3.098 3.170 -0.657
SMILES: C#CC1(CCC[C@@H]2CC[C@@H](OCC)C2)CCC1